Reaction energies, calculated (isolated molecules, 298.15 K, ±0.6 kcal/mol)

| reaction | type | heat of reaction (kcal/mol) | ΔG (kcal/mol) |
| --- | --- | --- | --- |
| C=CC1CC1C(=O)O + hydrogen, [H][H] → C=CC(C)CC(=O)O | opening of the three-membered ring with hydrogen | -33.5 | -25.7 |
| C=CC1CC1C(=O)O + water, O → CC(O)C1CC1C(=O)O | addition of water to the C=C bond | -12.5 | -1.2 |
| C=CC1CC1C(=O)O + bromine, BrBr → O=C(O)C1CC1C(Br)CBr | addition of bromine to the C=C bond | -29.3 | -17.8 |
| C=CC1CC1C(=O)O + water, O → O=C(O)C1CC1CCO | addition of water to the C=C bond | -8.6 | 2.4 |
| C=CC1CC1C(=O)OC + methane, C → ethylene, C=C + COC(=O)C1CC1C | exchange of groups with methane | 4.9 | 4.0 |
| C=CC1CC1C(=O)OC + hydrogen bromide, Br → COC(=O)C1CC1C(C)Br | addition of hydrogen bromide to the C=C bond | -19.8 | -8.9 |
| C=CC1CC1C(=O)OC + water, O → C=CC1CC1C(=O)O + methanol, CO | hydrolysis of the C(=O)-O bond | 4.9 | 3.7 |
| C=CC1CC1C(=O)OC + hydrogen, [H][H] → C=CCCCC(=O)OC | opening of the three-membered ring with hydrogen | -32.6 | -24.6 |
| C=CC1CC1C(C)(C)C + chlorine, ClCl → C=CC1CC1(Cl)C(C)(C)C + hydrogen chloride, Cl | chlorination of a saturated carbon | -29.7 | -28.5 |
| C=CC1CC1C(C)(C)C + bromine, BrBr → CC(C)(C)C1CC1C(Br)CBr | addition of bromine to the C=C bond | -30.7 | -19.0 |
| C=CC1CC1C(C)(C)C + water, O → CC(C)(C)C1CC1CCO | addition of water to the C=C bond | -8.8 | 2.7 |
| C=CC1CC1C(C)(C)C + hydrogen, [H][H] → C=CC(C)CC(C)(C)C | opening of the three-membered ring with hydrogen | -34.0 | -25.5 |
| C=CC1CC1C(F)F + hydrogen, [H][H] → C=CC(C)CC(F)F | opening of the three-membered ring with hydrogen | -36.8 | -28.8 |
| C=CC1CC1C(F)F + hydrogen, [H][H] → CCC1CC1C(F)F | hydrogenation of the C=C bond | -30.9 | -22.4 |
| C=CC1CC1C(F)F + hydrogen chloride, Cl → FC(F)C1CC1CCCl | addition of hydrogen chloride to the C=C bond | -15.3 | -4.5 |
| C=CC1CC1C(F)F + water, O → OCCC1CC1C(F)F | addition of water to the C=C bond | -10.2 | 1.4 |
| C=CC1CC1C(N)=O + hydrogen chloride, Cl → NC(=O)C1CC1CCCl | addition of hydrogen chloride to the C=C bond | -14.0 | -3.2 |
| C=CC1CC1C(N)=O + water, O → C=CC1CC1C(=O)O + ammonia, N | hydrolysis of the C(=O)-N bond | 1.8 | 2.4 |
| C=CC1CC1C(N)=O + chlorine, ClCl → C=CC1(Cl)CC1C(N)=O + hydrogen chloride, Cl | chlorination of a saturated carbon | -27.5 | -26.1 |
| C=CC1CC1C(N)=O + chlorine, ClCl → C=CC1C(Cl)C1C(N)=O + hydrogen chloride, Cl | chlorination of a saturated carbon | -27.0 | -26.5 |
| C=CC1CC1C1CCC1 + water, O → CC(O)C1CC1C1CCC1 | addition of water to the C=C bond | -13.2 | -2.1 |
| C=CC1CC1C1CCC1 + hydrogen chloride, Cl → CC(Cl)C1CC1C1CCC1 | addition of hydrogen chloride to the C=C bond | -18.3 | -7.7 |
| C=CC1CC1C1CCC1 + hydrogen, [H][H] → C=CCC(C)C1CCC1 | opening of the three-membered ring with hydrogen | -36.0 | -28.2 |
| C=CC1CC1C1CCC1 + bromine, BrBr → BrCC(Br)C1CC1C1CCC1 | addition of bromine to the C=C bond | -29.7 | -18.2 |
| C=CC1CC1C=O + hydrogen chloride, Cl → O=CC1CC1CCCl | addition of hydrogen chloride to the C=C bond | -14.8 | -4.1 |
| C=CC1CC1C=O + hydrogen bromide, Br → CC(Br)C1CC1C=O | addition of hydrogen bromide to the C=C bond | -19.7 | -9.0 |
| C=CC1CC1C=O + hydrogen chloride, Cl → CC(Cl)C1CC1C=O | addition of hydrogen chloride to the C=C bond | -17.7 | -7.0 |
| C=CC1CC1C=O + hydroxylamine, NO → C=CC1CC1C=NO + water, O | oxime formation | -10.3 | -9.2 |
| C=CC1CC1CC + 1,3-butadiene, C=CC=C → CCC1CC1C1CC=CCC1 | Diels-Alder reaction with 1,3-butadiene | -40.1 | -25.5 |
| C=CC1CC1CC + chlorine, ClCl → C=CC1CC1(Cl)CC + hydrogen chloride, Cl | chlorination of a saturated carbon | -30.8 | -30.1 |
| C=CC1CC1CC + hydrogen bromide, Br → CCC1CC1C(C)Br | addition of hydrogen bromide to the C=C bond | -20.5 | -9.9 |
| C=CC1CC1CC + hydrogen, [H][H] → C=CCCCCC | opening of the three-membered ring with hydrogen | -33.7 | -26.5 |
| C=CC1CC1CCl + hydrogen, [H][H] → CCC1CC1CCl | hydrogenation of the C=C bond | -30.6 | -22.0 |
| C=CC1CC1CCl + water, O → OCCC1CC1CCl | addition of water to the C=C bond | -10.0 | 1.6 |
| C=CC1CC1CCl + water, O → C=CC1CC1CO + hydrogen chloride, Cl | exchange of chlorine for hydroxyl | 5.5 | 6.3 |
| C=CC1CC1CCl + methane, C → C=CC1CC1C + chloromethane, CCl | exchange of groups with methane | 4.8 | 3.7 |
| C=CC1CC1Cc1ccccc1 + hydrogen bromide, Br → CC(Br)C1CC1Cc1ccccc1 | addition of hydrogen bromide to the C=C bond | -20.1 | -8.9 |
| C=CC1CC1Cc1ccccc1 + chlorine, ClCl → C=CC1CC1C(Cl)c1ccccc1 + hydrogen chloride, Cl | chlorination of a saturated carbon | -30.2 | -29.4 |
| C=CC1CC1Cc1ccccc1 + chlorine, ClCl → C=CC1(Cl)CC1Cc1ccccc1 + hydrogen chloride, Cl | chlorination of a saturated carbon | -28.1 | -27.0 |
| C=CC1CC1Cc1ccccc1 + methane, C → C=CC1CC1C + toluene, Cc1ccccc1 | exchange of groups with methane | 4.0 | 1.1 |
| C=CC1CC1Cl + hydrogen, [H][H] → CCC1CC1Cl | hydrogenation of the C=C bond | -30.3 | -21.7 |
| C=CC1CC1Cl → C=CC1=CC1 + hydrogen chloride, Cl | loss of hydrogen chloride | 32.9 | 21.9 |
| C=CC1CC1Cl + bromine, BrBr → ClC1CC1C(Br)CBr | addition of bromine to the C=C bond | -29.1 | -17.9 |
| C=CC1CC1Cl + chlorine, ClCl → C=CC1CC1(Cl)Cl + hydrogen chloride, Cl | chlorination of a saturated carbon | -26.3 | -25.6 |
| C=CC1CC1N + hydrogen bromide, Br → NC1CC1CCBr | addition of hydrogen bromide to the C=C bond | -16.8 | -6.2 |
| C=CC1CC1N + bromine, BrBr → NC1CC1C(Br)CBr | addition of bromine to the C=C bond | -30.3 | -18.8 |
| C=CC1CC1N + hydrogen, [H][H] → C=CCC(C)N | opening of the three-membered ring with hydrogen | -36.4 | -28.6 |
| C=CC1CC1N + chlorine, ClCl → C=CC1CC1(N)Cl + hydrogen chloride, Cl | chlorination of a saturated carbon | -33.4 | -32.7 |